Molecules relaxed and distorted, calculated positions (Å). Atoms in the order of the SMILES, hydrogens last

# C=C[C@@H](CF)C[C@H](C=C)C(C)(C)C

1.404 eV higher:
atom x y z
C1 3.743 2.010 0.312
C2 2.500 1.989 0.789
C3 1.675 0.746 0.945
C4 1.243 0.569 2.389
F5 0.081 1.878 2.855
C6 0.475 0.793 -0.011
C7 -0.450 -0.429 0.057
C8 0.352 -1.683 -0.134
C9 0.368 -2.715 0.710
C10 -1.648 -0.340 -0.935
C11 -2.614 -1.487 -0.642
C12 -1.198 -0.435 -2.393
C13 -2.397 0.977 -0.730
H14 4.291 2.935 0.209
H15 4.244 1.100 0.007
H16 2.022 2.918 1.083
H17 2.299 -0.119 0.706
H18 0.738 -0.384 2.540
H19 2.097 0.638 3.062
H20 -0.094 1.696 0.212
H21 0.866 0.905 -1.024
H22 -0.899 -0.465 1.055
H23 0.973 -1.727 -1.024
H24 0.974 -3.590 0.522
H25 -0.235 -2.712 1.609
H26 -2.986 -1.428 0.382
H27 -3.472 -1.437 -1.315
H28 -2.134 -2.457 -0.772
H29 -0.725 -1.394 -2.604
H30 -2.064 -0.343 -3.049
H31 -0.499 0.359 -2.656
H32 -1.816 1.835 -1.065
H33 -3.327 0.966 -1.301
H34 -2.649 1.126 0.322

Relaxed:
atom x y z
C1 3.743 2.010 0.312
C2 2.500 1.989 0.789
C3 1.675 0.746 0.945
C4 1.243 0.569 2.389
F5 0.349 1.575 2.747
C6 0.475 0.793 -0.011
C7 -0.450 -0.429 0.057
C8 0.352 -1.683 -0.134
C9 0.368 -2.715 0.710
C10 -1.648 -0.340 -0.935
C11 -2.614 -1.487 -0.642
C12 -1.198 -0.435 -2.393
C13 -2.397 0.977 -0.730
H14 4.291 2.935 0.209
H15 4.244 1.100 0.007
H16 2.022 2.918 1.083
H17 2.299 -0.119 0.706
H18 0.738 -0.384 2.540
H19 2.097 0.638 3.062
H20 -0.094 1.696 0.212
H21 0.866 0.905 -1.024
H22 -0.899 -0.465 1.055
H23 0.973 -1.727 -1.024
H24 0.974 -3.590 0.522
H25 -0.235 -2.712 1.609
H26 -2.986 -1.428 0.382
H27 -3.472 -1.437 -1.315
H28 -2.134 -2.457 -0.772
H29 -0.725 -1.394 -2.604
H30 -2.064 -0.343 -3.049
H31 -0.499 0.359 -2.656
H32 -1.816 1.835 -1.065
H33 -3.327 0.966 -1.301
H34 -2.649 1.126 0.322

# CN(C)c1cc(CF)n[nH]1

1.854 eV higher:
atom x y z
C1 0.525 1.978 1.595
N2 1.110 0.848 0.980
C3 1.997 1.108 -0.001
C4 0.115 0.002 0.338
C5 0.179 -0.768 -0.784
C6 -1.010 -1.493 -0.656
C7 -1.620 -2.407 -1.566
F8 -1.894 -1.791 -2.885
N9 -1.721 -1.277 0.392
N10 -1.087 -0.291 1.068
H11 1.281 2.765 1.914
H12 -0.216 1.756 2.372
H13 0.010 2.648 0.788
H14 2.506 0.174 -0.298
H15 2.849 1.775 0.503
H16 1.710 1.738 -0.865
H17 0.736 -0.664 -1.642
H18 -1.016 -3.191 -1.925
H19 -2.620 -2.934 -1.341
H20 -1.284 -0.256 2.017

Relaxed:
atom x y z
C1 0.464 2.073 1.531
N2 1.018 0.871 0.925
C3 2.092 1.161 -0.008
C4 0.079 -0.012 0.410
C5 0.041 -0.724 -0.772
C6 -1.145 -1.489 -0.686
C7 -1.697 -2.443 -1.679
F8 -1.999 -1.786 -2.870
N9 -1.797 -1.272 0.446
N10 -1.032 -0.370 1.102
H11 1.277 2.649 1.968
H12 -0.224 1.818 2.334
H13 -0.065 2.699 0.802
H14 2.571 0.234 -0.310
H15 2.830 1.784 0.492
H16 1.736 1.685 -0.904
H17 0.741 -0.685 -1.586
H18 -0.980 -3.225 -1.926
H19 -2.612 -2.884 -1.290
H20 -1.301 -0.084 2.023

# C=C(CO/C=C/C(F)(F)F)[C@@H]1CO1

0.806 eV higher:
atom x y z
C1 -0.287 -1.855 1.413
C2 0.307 -1.507 0.273
C3 1.632 -0.802 0.243
O4 1.688 0.222 -0.752
C5 0.995 1.348 -0.525
C6 0.248 1.644 0.542
C7 -0.443 2.952 0.642
F8 -0.235 3.739 -0.420
F9 0.031 3.776 1.941
F10 -1.773 2.798 0.762
C11 -0.272 -1.837 -1.054
C12 -1.507 -1.195 -1.518
O13 -1.503 -2.547 -1.053
H14 -1.202 -2.428 1.403
H15 0.141 -1.582 2.368
H16 1.878 -0.389 1.223
H17 2.420 -1.493 -0.052
H18 1.114 2.046 -1.340
H19 0.085 0.973 1.368
H20 0.436 -2.164 -1.809
H21 -1.681 -1.077 -2.579
H22 -1.995 -0.489 -0.859

Relaxed:
atom x y z
C1 -0.287 -1.855 1.413
C2 0.307 -1.507 0.273
C3 1.632 -0.802 0.243
O4 1.688 0.222 -0.752
C5 0.995 1.348 -0.525
C6 0.248 1.644 0.542
C7 -0.443 2.952 0.642
F8 -0.235 3.739 -0.420
F9 -0.048 3.639 1.724
F10 -1.773 2.798 0.762
C11 -0.272 -1.837 -1.054
C12 -1.507 -1.195 -1.518
O13 -1.503 -2.547 -1.053
H14 -1.202 -2.428 1.403
H15 0.141 -1.582 2.368
H16 1.878 -0.389 1.223
H17 2.420 -1.493 -0.052
H18 1.114 2.046 -1.340
H19 0.085 0.973 1.368
H20 0.436 -2.164 -1.809
H21 -1.681 -1.077 -2.579
H22 -1.995 -0.489 -0.859

# C#CCCC(=O)O/N=C/N

Relaxed:
atom x y z
C1 0.418 3.347 -2.425
C2 0.435 2.923 -1.297
C3 0.443 2.378 0.058
C4 0.159 0.879 0.050
C5 0.156 0.335 1.452
O6 0.347 0.990 2.440
O7 -0.081 -0.994 1.620
N8 -0.281 -1.702 0.400
C9 -0.527 -2.920 0.700
N10 -0.849 -3.830 -0.268
H11 0.406 3.732 -3.414
H12 1.406 2.569 0.528
H13 -0.300 2.892 0.666
H14 -0.801 0.661 -0.417
H15 0.899 0.340 -0.540
H16 -0.539 -3.265 1.728
H17 -0.658 -3.547 -1.214
H18 -0.630 -4.787 -0.064

3.152 eV higher:
atom x y z
C1 0.391 3.338 -2.341
C2 0.424 2.943 -1.347
C3 0.493 2.314 0.047
C4 0.131 0.925 -0.006
C5 0.136 0.337 1.476
O6 0.419 0.888 2.383
O7 -0.138 -0.955 1.600
N8 -0.274 -1.755 0.377
C9 -0.538 -2.932 0.663
N10 -0.832 -3.789 -0.329
H11 0.413 3.693 -3.456
H12 1.388 2.680 0.515
H13 -0.287 2.934 0.651
H14 -0.845 0.643 -0.426
H15 0.885 0.328 -0.575
H16 -0.560 -3.242 1.728
H17 -0.618 -3.611 -1.196
H18 -0.635 -4.831 -0.043